Computed enthalpies of isomers (gas phase, 298.15 K)

C11H16O (±0.01 eV):

isomer,enthalpy above the lowest of these (eV)
CC(C)(C)[C@H]1C=C[C@H](C=O)C=C1,0.030
CC(C)(C)[C@H]1C=C[C@@H](C=O)C=C1,0.000

C6H15NSSi (±0.008 eV):

isomer,enthalpy above the lowest of these (eV)
CSC/N=C\[Si](C)(C)C,0.136
CSC/N=C/[Si](C)(C)C,0.000

C9H12OS (±0.02 eV):

isomer,enthalpy above the lowest of these (eV)
C=C[C@@H](S/C=C/C=O)C1CC1,2.180
COC/C=C/Cc1cccs1,1.285
C=CCCSCc1ccco1,1.282
CCc1ccc([S@@](C)=O)cc1,0.550
COCSCc1ccccc1,0.488
S[C@@H]1CC[C@@H](c2ccco2)C1,0.484
OCc1cccc(CCS)c1,0.021
OCCCc1cccc(S)c1,0.000

C10H20Br2OSi (±0.01 eV):

isomer,enthalpy above the lowest of these (eV)
CO[C@@]1([Si](C)(C)C)CCC[C@@H](Br)[C@H]1Br,0.122
CO[C@@]1([Si](C)(C)C)CCC[C@@H](Br)[C@@H]1Br,0.097
CO[C@@]1([Si](C)(C)C)CCC[C@H](Br)[C@H]1Br,0.033
CO[C@@]1([Si](C)(C)C)CCC[C@H](Br)[C@@H]1Br,0.000

C4H8BrNO2 (±0.016 eV):

isomer,enthalpy above the lowest of these (eV)
NC[C@@H](O)C(=O)CBr,0.836
COCC(=O)NCBr,0.782
NCCOC(=O)CBr,0.616
CCOC(=O)[C@@H](N)Br,0.260
NC[C@@H](Br)CC(=O)O,0.000

C9H8N2O (±0.02 eV):

isomer,enthalpy above the lowest of these (eV)
C#CCc1nccc([C@@H]2CO2)n1,4.096
c1ccc(Oc2ccn[nH]2)cc1,2.092
N#CCc1cccc(C(N)=O)c1,0.578
NC(=O)c1cccc2cc[nH]c12,0.000

C15H20N4O4S (±0.015 eV):

isomer,enthalpy above the lowest of these (eV)
C#CN(C(=O)c1nnc(/C(O)=N/O)s1)[C@@H]1C[C@H](C)CCC[C@@H]1OC,0.068
C#CN(C(=O)c1nnc(/C(O)=N/O)s1)[C@@H]1C[C@@H](C)CCC[C@@H]1OC,0.034
C#CN(C(=O)c1nnc(/C(O)=N/O)s1)[C@@H]1C[C@H](C)CCC[C@H]1OC,0.009
C#CN(C(=O)c1nnc(/C(O)=N/O)s1)[C@@H]1C[C@@H](C)CCC[C@H]1OC,0.000

C6H11NO (±0.008 eV):

isomer,enthalpy above the lowest of these (eV)
CO/C=C\[C@@H]1C[C@H]1N,0.092
CO/C=C\[C@@H]1C[C@@H]1N,0.049
CO/C=C/[C@@H]1C[C@H]1N,0.008
CO/C=C/[C@@H]1C[C@@H]1N,0.000